Calculated heats of reaction (gas phase, 298.15 K, machine-learned potential, ±3 kJ/mol):

reaction: type | reaction enthalpy (kJ/mol) | Gibbs energy of reaction (kJ/mol) | log10 K
OCCC1(SCc2cn[nH]c2)CCCC1 + O[N+](=O)[O-] = O=[N+]([O-])c1n[nH]cc1CSC1(CCO)CCCC1 + O: nitration of the aromatic ring with nitric acid | -110.0 | -100.6 | 17.6
OCCC1(SCc2cn[nH]c2)CCCC1 + O[N+](=O)[O-] = O=[N+]([O-])c1[nH]ncc1CSC1(CCO)CCCC1 + O: nitration of the aromatic ring with nitric acid | -112.1 | -104.9 | 18.4
OCCC1(SCc2cn[nH]c2)CCCC1 = O=CCC1(SCc2cn[nH]c2)CCCC1 + [H][H]: loss of hydrogen from the alcohol | 75.6 | 37.0 | -6.5
OCCC1(SCc2cn[nH]c2)CCCC1 + ClCl = OCCC1(SCc2c[nH]nc2Cl)CCCC1 + Cl: chlorination of the aromatic ring | -118.7 | -113.7 | 19.9
COC(=O)NCC(F)(F)F + O = COC(=O)O + NCC(F)(F)F: hydrolysis of the C(=O)-N bond | 24.6 | 20.4 | -3.6
COC(=O)NCC(F)(F)F + C = CC(F)(F)F + CNC(=O)OC: exchange of groups with methane | 4.1 | -5.1 | 0.9
COC(=O)NCC(F)(F)F + C = CCNC(=O)OC + FC(F)F: exchange of groups with methane | 29.9 | 21.6 | -3.8
COC(=O)NCC(F)(F)F + ClCl = COC(=O)NC(Cl)C(F)(F)F + Cl: chlorination of a saturated carbon | -110.0 | -106.4 | 18.6
CSc1c[nH]c(CO)c1 + O[N+](=O)[O-] = CSc1c[nH]c(CO)c1[N+](=O)[O-] + O: nitration of the aromatic ring with nitric acid | -129.3 | -120.0 | 21.0
CSc1c[nH]c(CO)c1 + ClCl = CSc1c[nH]c(CO)c1Cl + Cl: chlorination of the aromatic ring | -117.4 | -114.7 | 20.1
CSc1c[nH]c(CO)c1 + OO = CS(=O)c1c[nH]c(CO)c1 + O: oxidation of the sulfur atom with hydrogen peroxide | -212.3 | -205.0 | 35.9
CSc1c[nH]c(CO)c1 = CSc1c[nH]c(C=O)c1 + [H][H]: loss of hydrogen from the alcohol | 47.7 | 13.4 | -2.3